Bond dissociation enthalpy by substituent, computed (gas phase, 298.15 K, machine-learned potential, ±0.5 kcal/mol)

substituent	molecule	product	bond dissociation enthalpy (kcal/mol)
4-fluorophenyl	Fc1ccc(CSCc2cccs2)cc1	[CH2]c1ccc(F)cc1 + [S]Cc1cccs1	65.8
4-pyridyl	c1csc(CSCc2ccncc2)c1	[S]Cc1cccs1 + [CH2]c1ccncc1	66.3
trimethylsilyl	C[Si](C)(C)CSCc1cccs1	[CH2][Si](C)(C)C + [S]Cc1cccs1	75.3
H	CSCc1cccs1	[CH3] + [S]Cc1cccs1	75.8
2-oxopropyl	CC(=O)CCSCc1cccs1	[CH2]CC(C)=O + [S]Cc1cccs1	77.0

substituent	molecule	product	bond dissociation enthalpy (kcal/mol)
mercapto	CCC(O)(S)C#N	CC[C](S)C#N + [OH]	80.3
carbamoyl	CCC(O)(C#N)C(N)=O	CC[C](C#N)C(N)=O + [OH]	82.7
H	CCC(O)C#N	CC[CH]C#N + [OH]	84.6
allyl	C=CCC(O)(C#N)CC	C=CC[C](C#N)CC + [OH]	87.2
2-oxopropyl	CCC(O)(C#N)CC(C)=O	CC[C](C#N)CC(C)=O + [OH]	87.5

substituent	molecule	product	bond dissociation enthalpy (kcal/mol)
chloro	CC(=O)Oc1cccc(CCCl)c1	CC(=O)Oc1c[c]ccc1 + [CH2]CCl	103.2
isopropyl	CC(=O)Oc1cccc(CCC(C)C)c1	CC(=O)Oc1c[c]ccc1 + [CH2]CC(C)C	103.6
amino	CC(=O)Oc1cccc(CCN)c1	CC(=O)Oc1c[c]ccc1 + [CH2]CN	104.6
methoxycarbonyl	COC(=O)CCc1cccc(OC(C)=O)c1	[CH2]CC(=O)OC + CC(=O)Oc1c[c]ccc1	105.0
hydroxymethyl	CC(=O)Oc1cccc(CCCO)c1	CC(=O)Oc1c[c]ccc1 + [CH2]CCO	106.0